# Computed enthalpies of isomers of C13H16O3 (isolated molecules, 298.15 K, from a machine-learned potential, ±1.1 kJ/mol)

isomer: relative enthalpy (kJ/mol)
C=C(CO/C=C/CO)c1ccc(OC)cc1: 0
C=C(CO/C=C\CO)c1ccc(OC)cc1: 1